## Calculated tautomeric equilibria (gas phase, 298.15 K, from a machine-learned potential, ±0.03 eV)

tautomer A: tautomer B | ΔH (A to B) (eV) | ΔG (A to B) (eV)
- CN(C)C1CCN(C(F)(F)F)C(=O)C1: CN(C)C1C=C(O)N(C(F)(F)F)CC1 | 0.832 | 0.840
- CN(C)C1CCN(C2CC2)C(=O)C1: CN(C)C1C=C(O)N(C2CC2)CC1 | 0.963 | 0.963